Isomers, computed (gas phase, 298.15 K)

C12H11F3 (±0.2 kcal/mol):

| isomer | ΔH relative to the lowest isomer listed (kcal/mol) |
| --- | --- |
| C=CCc1cccc(/C=C\C(F)(F)F)c1 | 4.1 |
| C=CCc1cccc(/C=C/C(F)(F)F)c1 | 0.0 |

C10H12O2 (±0.2 kcal/mol):

| isomer | ΔH relative to the lowest isomer listed (kcal/mol) |
| --- | --- |
| C=C(C)[C@@H]1COC(=O)[C@H]1C#CC | 0.0 |
| C=C(C)[C@@H]1COC(=O)[C@@H]1C#CC | 0.2 |

C19H29NO2S (±0.3 kcal/mol):

| isomer | ΔH relative to the lowest isomer listed (kcal/mol) |
| --- | --- |
| CC(C)[C@@H]1CC[C@@H]2C[C@@H](NS(=O)(=O)c3ccccc3)CC[C@H]2C1 | 2.6 |
| CC(C)[C@@H]1CC[C@@H]2C[C@H](NS(=O)(=O)c3ccccc3)CC[C@H]2C1 | 5.3 |
| CC(C)[C@@H]1CC[C@@H]2C[C@@H](NS(=O)(=O)c3ccccc3)CC[C@@H]2C1 | 8.7 |
| CC(C)[C@@H]1CC[C@H]2C[C@@H](NS(=O)(=O)c3ccccc3)CC[C@@H]2C1 | 0.0 |

C10H13NO2 (±0.2 kcal/mol):

| isomer | ΔH relative to the lowest isomer listed (kcal/mol) |
| --- | --- |
| C=C/C=C(\C(N)=O)C(=O)C1CCC1 | 0.0 |
| C=C/C=C(/C(N)=O)C(=O)C1CCC1 | 1.5 |

C12H11NO2S (±0.7 kcal/mol):

| isomer | ΔH relative to the lowest isomer listed (kcal/mol) |
| --- | --- |
| COC(=O)c1ccc2ccc(SC)nc2c1 | 0.0 |
| O=C(Cc1ccncc1)[C@@H](O)c1cccs1 | 23.8 |
| O=C(O)[C@@H](Cc1ccncc1)c1cccs1 | 6.6 |
| C=Cc1ccc2ccc(S(C)(=O)=O)cc2n1 | 26.8 |

C2H5BrClN (±0.2 kcal/mol):

| isomer | ΔH relative to the lowest isomer listed (kcal/mol) |
| --- | --- |
| N[C@@H](Cl)CBr | 0.0 |
| ClCNCBr | 7.3 |
| N[C@@H](Br)CCl | 0.3 |